**Conformers, computed (gas phase, atoms numbered as in the SMILES, hydrogens last, ±0.4 kJ/mol)**

N[C@](O)([SiH3])Cc1cccs1:

conformer: shape | relative energy (kJ/mol)
- 1: H11-N1-C2-O3 50°; N1-C2-O3-H13 64°; N1-C2-C5-C6 -60°; C2-C5-C6-C7 94° | 0.0
- 2: H11-N1-C2-O3 57°; N1-C2-O3-H13 180°; N1-C2-C5-C6 176°; C2-C5-C6-C7 -98° | 1.8
- 3: H11-N1-C2-O3 -173°; N1-C2-O3-H13 43°; N1-C2-C5-C6 70°; C2-C5-C6-C7 92° | 8.2
- 4: H11-N1-C2-O3 64°; N1-C2-O3-H13 -65°; N1-C2-C5-C6 171°; C2-C5-C6-C7 69° | 9.0
- 5: H11-N1-C2-O3 -74°; N1-C2-O3-H13 -36°; N1-C2-C5-C6 -49°; C2-C5-C6-C7 -72° | 10.1

C=C[C@H]1O[C@@H]1Oc1ccccc1:

- 1: C1-C2-C3-O4 140°; O4-C5-O6-C7 84°; C5-O6-C7-C8 163° | 0.0
- 2: C1-C2-C3-O4 1°; O4-C5-O6-C7 86°; C5-O6-C7-C8 -21° | 0.4
- 3: C1-C2-C3-O4 144°; O4-C5-O6-C7 -162°; C5-O6-C7-C8 -170° | 6.5
- 4: C1-C2-C3-O4 -4°; O4-C5-O6-C7 -165°; C5-O6-C7-C8 -171° | 6.7